Isomers (computed, gas phase, 298.15 K, machine-learned potential, ±1.2 kJ/mol):

C10H17BF6O2Si:

| isomer | ΔH relative to the lowest isomer listed (kJ/mol) |
| --- | --- |
| CC(F)(F)[C@@H]1C[C@@](B(O)O)([Si](C)(C)CC(F)(F)F)[C@@H]1F | 3.4 |
| CC(F)(F)[C@@H]1C[C@](B(O)O)([Si](C)(C)CC(F)(F)F)[C@H]1F | 0.9 |
| CC(F)(F)[C@@H]1C[C@](B(O)O)([Si](C)(C)CC(F)(F)F)[C@@H]1F | 12.2 |
| CC(F)(F)[C@@H]1C[C@@](B(O)O)([Si](C)(C)CC(F)(F)F)[C@H]1F | 0.0 |

C15H22N4SSi:

| isomer | ΔH relative to the lowest isomer listed (kJ/mol) |
| --- | --- |
| CC(C)c1ccc(/C=C\c2nc([Si](C)(C)C)ns2)nc1N | 21.8 |
| CC(C)c1ccc(/C=C/c2nc([Si](C)(C)C)ns2)nc1N | 0.0 |

C15H20S:

| isomer | ΔH relative to the lowest isomer listed (kJ/mol) |
| --- | --- |
| C=C[C@@H](C[C@H](C=C)C1CCC1)c1cccs1 | 4.1 |
| C=C[C@H](C[C@H](C=C)C1CCC1)c1cccs1 | 0.0 |

C4H9NO2:

| isomer | ΔH relative to the lowest isomer listed (kJ/mol) |
| --- | --- |
| ON1CCOCC1 | 214.4 |
| COC(=O)[C@@H](C)N | 0.0 |
| CN(C)CC(=O)O | 14.0 |
| C[C@@](N)(O)[C@@H]1CO1 | 110.0 |

C6H10BrO2P:

| isomer | ΔH relative to the lowest isomer listed (kJ/mol) |
| --- | --- |
| CP(C)[C@@H](O)/C=C\C(=O)Br | 7.3 |
| CP(C)[C@@H](O)/C=C/C(=O)Br | 0.0 |

C9H13N:

| isomer | ΔH relative to the lowest isomer listed (kJ/mol) |
| --- | --- |
| CC#C/C=C\C=N\C(C)C | 0.4 |
| CC#C/C=C/C=N/C(C)C | 0.0 |
| CC#C/C=C\C=N/C(C)C | 17.7 |
| CC#C/C=C/C=N\C(C)C | 15.5 |

C6H8N2O2:

| isomer | ΔH relative to the lowest isomer listed (kJ/mol) |
| --- | --- |
| CC(=O)N[C@@H]1O[C@H]1CC#N | 0.0 |
| CC(=O)N[C@@H]1O[C@@H]1CC#N | 0.2 |

C6H13NO:

| isomer | ΔH relative to the lowest isomer listed (kJ/mol) |
| --- | --- |
| CN(C)[C@@H]1C[C@@H]1CO | 118.5 |
| C=CC[C@@H](O)N(C)C | 84.0 |
| CCCNCC(C)=O | 7.6 |
| CC(C)(CN)CC=O | 0.0 |
| CC[C@@](N)(O)C1CC1 | 40.2 |